Distorted molecules, calculated positions (Å) and forces (meV/Å, ±9). Atoms in the order of the SMILES, hydrogens last

CC(C)[C@@H](CO)CC#N

Energy above the relaxed shape: 1093 meV

Positions:
C1 0.821 0.020 1.933
C2 0.636 -0.401 0.478
C3 1.995 -0.650 -0.168
C4 -0.161 0.638 -0.322
C5 -0.513 0.222 -1.694
O6 -0.678 -1.104 -2.008
C7 -1.523 0.968 0.312
C8 -2.424 -0.186 0.324
N9 -3.109 -1.117 0.280
H10 1.286 1.006 1.998
H11 1.472 -0.687 2.446
H12 -0.119 0.048 2.483
H13 0.075 -1.339 0.455
H14 2.568 0.278 -0.232
H15 2.572 -1.355 0.428
H16 1.895 -1.065 -1.169
H17 0.402 1.579 -0.309
H18 0.625 0.382 -2.311
H19 -1.047 0.921 -2.271
H20 -1.543 -1.273 -1.629
H21 -2.011 1.762 -0.255
H22 -1.409 1.324 1.334

Forces:
C1 -22 19 -15
C2 13 -76 -92
C3 14 -20 -39
C4 -1201 -8 1580
C5 7746 834 -3886
O6 -1736 -622 804
C7 -95 296 911
C8 42 39 31
N9 6 -9 -18
H10 6 10 1
H11 -1 3 -16
H12 -3 9 3
H13 9 5 22
H14 -11 -7 -7
H15 -7 2 17
H16 -11 26 -5
H17 -77 -128 -337
H18 -2745 9 1462
H19 -1582 677 -324
H20 -252 -1073 -176
H21 38 -18 4
H22 -133 34 81

C=C(C)c1cc(-c2cccs2)n[nH]1

Energy above the relaxed shape: 4911 meV

Positions:
C1 -2.441 1.442 2.646
C2 -1.510 0.578 2.174
C3 -0.760 -0.150 3.324
C4 -1.051 0.568 0.791
C5 0.279 -0.011 0.521
C6 0.062 0.086 -1.004
C7 1.079 -0.357 -2.201
C8 2.279 -0.908 -1.950
C9 2.734 -1.101 -3.128
C10 2.102 -0.879 -4.220
S11 0.550 -0.089 -3.642
N12 -1.001 0.702 -1.383
N13 -1.627 0.965 -0.283
H14 -2.862 1.486 3.802
H15 -3.023 1.879 1.871
H16 -1.117 0.016 4.321
H17 0.322 0.208 3.349
H18 -0.727 -1.127 3.086
H19 0.937 -0.779 1.050
H20 2.638 -1.136 -0.876
H21 3.743 -1.593 -3.213
H22 2.243 -0.898 -5.173
H23 -2.623 1.332 -0.235

Forces:
C1 -1290 -1068 1674
C2 -540 1519 3418
C3 2125 3344 -1544
C4 5056 -3278 4866
C5 -3420 -12 -4113
C6 5607 -1995 -246
C7 -3849 1731 9633
C8 -2668 1015 7444
C9 9903 -4895 -3508
C10 -5552 2720 2094
S11 185 -351 -5452
N12 -162 27 -1948
N13 -5374 2393 837
H14 1385 -121 -3351
H15 -734 1125 -55
H16 -764 205 103
H17 -1186 -417 -169
H18 161 -3546 -411
H19 -1221 1706 -640
H20 -332 402 -2367
H21 -748 482 -201
H22 1345 -417 -5396
H23 2076 -568 -666